Geometry and vibrations, computed (gas phase, Å, at the energy minimum):

Cl[C@@H](O[C@H]1NCCCS1)[C@@H]1CCNCO1, C9H17ClN2O2S

Frequencies (harmonic, cm-1): 24, 46, 50, 97, 99, 136, 172, 190, 233, 254, 285, 328, 359, 382, 406, 430, 437, 484, 499, 526, 587, 635, 658, 683, 710, 751, 792, 817, 854, 856, 881, 893, 940, 959, 992, 1003, 1006, 1033, 1045, 1077, 1084, 1093, 1121, 1144, 1176, 1192, 1199, 1205, 1224, 1243, 1277, 1297, 1301, 1317, 1319, 1328, 1343, 1356, 1371, 1383, 1387, 1391, 1417, 1422, 1428, 1472, 1479, 1480, 1496, 1506, 1506, 1510, 1516, 2946, 3000, 3005, 3032, 3041, 3042, 3050, 3070, 3085, 3092, 3098, 3098, 3108, 3115, 3140, 3518, 3533
Zero-point energy: 715 kJ/mol
Entropy at 298.15 K (vibrations below 60 cm^-1 counted as 60): 507.3 J/(mol K)
Rotational constants (GHz): 0.848, 0.266, 0.248

32
Cl[C@@H](O[C@H]1NCCCS1)[C@@H]1CCNCO1 C9H17ClN2O2S
H -3.777 0.357 2.510
C 3.167 1.916 -1.303
H -1.561 -0.676 2.297
H 1.401 1.546 -2.512
C -1.725 -1.639 -0.248
N -2.197 -2.214 0.966
H 2.708 2.794 -0.839
H 0.776 1.218 -0.159
H -2.347 1.118 0.622
O -0.487 -0.955 0.010
Cl 0.913 -1.992 -1.973
C -3.585 -0.314 1.670
C -3.236 0.512 0.442
C 1.304 0.406 -0.684
N 3.977 1.256 -0.282
H -0.438 -0.085 -1.841
C 2.078 0.997 -1.853
C 0.215 -0.558 -1.105
H 3.743 0.099 1.425
H 4.540 0.530 -0.709
C -2.455 -1.259 2.044
H -2.736 -1.837 2.923
O 2.169 -0.241 0.221
H 2.626 1.480 1.252
C 3.142 0.670 0.724
H 2.529 0.186 -2.425
H -4.051 1.177 0.161
H -1.525 -2.906 1.270
H -4.491 -0.889 1.477
S -2.951 -0.540 -1.005
H 3.819 2.274 -2.098
H -1.544 -2.430 -0.977

Cl[C@@H](O[C@H]1NCCCS1)[C@H]1CCNCO1, C9H17ClN2O2S

Frequencies (harmonic, cm-1): 17, 37, 52, 89, 114, 132, 169, 221, 234, 263, 275, 329, 343, 373, 382, 405, 427, 476, 494, 506, 529, 602, 635, 692, 735, 806, 832, 851, 857, 875, 898, 908, 931, 942, 996, 1014, 1030, 1042, 1054, 1079, 1100, 1103, 1131, 1143, 1147, 1183, 1195, 1210, 1230, 1241, 1254, 1277, 1289, 1308, 1320, 1328, 1354, 1362, 1372, 1382, 1386, 1391, 1396, 1415, 1422, 1473, 1476, 1479, 1493, 1495, 1501, 1505, 1510, 2995, 3019, 3031, 3031, 3032, 3036, 3038, 3039, 3081, 3099, 3104, 3109, 3112, 3112, 3139, 3495, 3521
Zero-point energy: 715 kJ/mol
Entropy at 298.15 K (vibrations below 60 cm^-1 counted as 60): 508.5 J/(mol K)
Rotational constants (GHz): 0.782, 0.269, 0.228

32
Cl[C@@H](O[C@H]1NCCCS1)[C@H]1CCNCO1 C9H17ClN2O2S
C 1.483 0.848 3.022
H 1.116 2.417 4.440
H 2.273 0.387 3.613
Cl 2.559 -0.956 -1.728
H -1.695 -3.572 -3.228
H 2.651 1.025 1.347
H 2.294 2.835 3.195
C 1.345 2.326 3.375
N 1.769 0.598 1.611
H 0.611 -2.526 -2.925
H -0.103 -0.174 -2.672
C 0.248 3.003 2.567
N -2.701 -2.053 -2.211
O -1.288 -0.527 -1.018
H -3.296 -0.403 -1.102
H -0.161 -2.947 -1.392
C 0.748 1.107 0.745
C -1.555 -2.520 -2.987
O 1.052 0.823 -0.598
S 0.547 2.919 0.779
H 0.179 4.063 2.802
C -0.150 -0.848 -1.807
H -2.842 -2.655 -1.409
H 0.997 -1.140 0.003
H -0.722 2.551 2.784
C -2.491 -0.709 -1.762
C 1.028 -0.538 -0.903
H -0.206 0.656 1.034
C -0.226 -2.295 -2.268
H -1.553 -1.969 -3.931
H 0.554 0.326 3.264
H -2.461 -0.054 -2.639

C#CC/C=C/C=C\C=C/S, C9H10S

Frequencies (harmonic, cm-1): 27, 50, 59, 118, 152, 172, 189, 225, 280, 323, 358, 389, 500, 503, 644, 650, 657, 680, 708, 732, 779, 830, 890, 945, 952, 964, 975, 1009, 1045, 1055, 1155, 1234, 1238, 1267, 1294, 1339, 1360, 1385, 1460, 1472, 1595, 1655, 1697, 2180, 2725, 3030, 3060, 3150, 3152, 3172, 3175, 3186, 3197, 3465
Zero-point energy: 410 kJ/mol
Entropy at 298.15 K (vibrations below 60 cm^-1 counted as 60): 450.9 J/(mol K)
Rotational constants (GHz): 2.789, 0.361, 0.321

20
C#CC/C=C/C=C\C=C/S C9H10S
C 0.059 -2.100 -0.688
C 0.927 -1.131 -1.319
H -2.846 0.863 3.237
H 1.229 2.697 -0.143
H -0.810 -4.004 -0.525
H -0.462 0.277 0.621
H 1.761 0.777 -1.500
C -0.169 -3.358 -1.109
C 1.045 0.167 -0.963
C 0.482 2.123 0.394
H 1.562 -1.480 -2.124
S 0.430 -4.179 -2.532
H -0.450 -1.806 0.220
H 0.445 3.274 2.186
C -1.277 2.092 2.157
H -0.746 3.752 1.006
C 0.291 0.835 0.079
C -2.109 1.433 2.729
C -0.267 2.879 1.456
H 0.905 -3.112 -3.180

CC(C)[C@@]1(/N=C/Nc2cc(F)cc(S[Si](C)(C)C)n2)CCCNC1, C17H29FN4SSi

Frequencies (harmonic, cm-1): 17, 29, 35, 49, 59, 66, 83, 95, 121, 134, 140, 151, 159, 162, 177, 186, 187, 194, 202, 213, 224, 227, 229, 234, 246, 256, 265, 270, 324, 352, 358, 371, 407, 424, 432, 438, 464, 486, 519, 526, 531, 567, 581, 612, 614, 640, 649, 686, 691, 701, 706, 738, 767, 773, 774, 792, 817, 839, 863, 868, 871, 875, 886, 898, 922, 928, 946, 967, 979, 982, 993, 1009, 1018, 1043, 1073, 1090, 1114, 1126, 1146, 1162, 1165, 1187, 1201, 1213, 1228, 1246, 1260, 1278, 1283, 1287, 1292, 1309, 1322, 1342, 1352, 1356, 1364, 1371, 1376, 1385, 1400, 1405, 1416, 1426, 1445, 1453, 1458, 1462, 1465, 1473, 1477, 1478, 1486, 1492, 1497, 1500, 1502, 1511, 1517, 1525, 1544, 1635, 1642, 1713, 2929, 2936, 3012, 3018, 3026, 3028, 3029, 3037, 3041, 3043, 3073, 3077, 3089, 3102, 3105, 3107, 3109, 3109, 3115, 3118, 3120, 3131, 3142, 3145, 3177, 3218, 3232, 3526, 3624
Zero-point energy: 1172 kJ/mol
Entropy at 298.15 K (vibrations below 60 cm^-1 counted as 60): 741.4 J/(mol K)
Rotational constants (GHz): 0.265, 0.136, 0.102

53
CC(C)[C@@]1(/N=C/Nc2cc(F)cc(S[Si](C)(C)C)n2)CCCNC1 C17H29FN4SSi
C 0.121 -0.249 3.970
H 3.059 -0.159 -2.961
C -2.808 -1.311 -2.658
C -0.622 0.656 -2.072
H -0.875 1.142 -3.027
C -0.317 -0.818 -2.387
H 2.330 -0.567 -1.410
H -2.808 -1.915 -1.750
H 1.563 1.798 -3.170
C -1.137 2.403 1.582
H -1.325 1.392 1.227
S 0.258 1.440 4.449
F -0.040 -3.472 5.528
H 0.718 4.943 2.365
C 1.954 1.991 1.638
H 1.550 4.351 3.804
H -0.204 4.558 3.819
H -1.079 3.073 0.721
H 0.918 -0.494 -4.117
N -0.257 -1.712 -1.234
C -1.160 -2.772 -3.817
C -0.181 -1.255 -0.052
C 1.040 -0.898 -3.106
H 0.205 2.282 -1.189
C 0.644 4.250 3.206
C -0.013 -2.516 4.596
C 2.133 -0.118 -2.386
C 0.100 -1.198 4.991
N 0.040 -0.551 2.671
H -1.069 -3.456 -2.975
H -1.986 -3.106 -4.445
C -0.068 -1.839 2.336
H 1.875 0.969 1.273
H 0.172 -0.924 6.031
C -1.434 -1.355 -3.321
H 2.467 1.885 -1.648
H -0.114 -0.212 0.233
H -1.449 -0.688 -4.189
H -3.561 -1.719 -3.332
H 1.325 -1.944 -3.200
N -0.153 -2.152 0.999
H -1.983 2.716 2.193
N 0.480 1.331 -1.394
H -1.500 0.722 -1.428
C 1.703 1.322 -2.185
H -0.250 -2.835 -4.410
H -0.188 -3.916 2.982
Si 0.434 2.505 2.577
H 2.095 2.648 0.777
H -0.218 -3.122 0.739
H 2.833 2.075 2.279
H -3.117 -0.300 -2.396
C -0.100 -2.880 3.272

CC(C)(C)/C=C(/CCO)C1CC1, C11H20O

Frequencies (harmonic, cm-1): 36, 39, 62, 86, 145, 159, 184, 236, 257, 282, 285, 297, 325, 342, 360, 366, 398, 435, 478, 507, 589, 631, 722, 780, 802, 837, 861, 894, 914, 931, 946, 952, 955, 962, 994, 1050, 1053, 1056, 1069, 1084, 1097, 1103, 1140, 1186, 1207, 1212, 1226, 1234, 1246, 1261, 1309, 1354, 1362, 1372, 1396, 1401, 1422, 1430, 1443, 1471, 1485, 1486, 1490, 1495, 1508, 1512, 1516, 1524, 1526, 1688, 3011, 3024, 3026, 3033, 3046, 3095, 3097, 3100, 3102, 3103, 3108, 3113, 3117, 3140, 3142, 3150, 3155, 3228, 3243, 3786
Zero-point energy: 761 kJ/mol
Entropy at 298.15 K (vibrations below 60 cm^-1 counted as 60): 489.0 J/(mol K)
Rotational constants (GHz): 1.093, 0.691, 0.503

32
CC(C)(C)/C=C(/CCO)C1CC1 C11H20O
H -0.505 1.861 -1.486
C 0.504 -0.325 2.297
C -2.127 -1.396 0.015
C 0.844 0.160 -1.594
H -0.925 1.095 3.065
H 2.080 1.949 -1.579
C 0.970 -0.039 -0.097
H -1.520 -2.266 -0.187
H -1.313 0.339 -1.880
H 2.053 1.101 -3.129
H 0.775 2.012 1.582
H 0.483 0.855 4.104
H -0.332 1.155 -3.093
H -1.938 -1.710 2.198
C -1.434 -0.208 0.628
H -2.920 -1.216 -0.697
H 0.010 -1.806 -1.995
C 0.875 -1.210 -2.282
H -1.844 0.751 0.338
H 0.033 -1.173 2.797
C 2.067 0.964 -2.047
H -3.317 -0.623 1.729
H 2.992 0.450 -1.781
O 0.824 2.079 2.541
C 0.159 0.944 3.069
H 1.584 -0.475 2.332
H 0.867 -1.087 -3.366
C -2.364 -1.051 1.457
C -0.408 0.921 -2.030
H 1.776 -1.761 -2.008
H 2.003 -0.074 0.240
C 0.047 -0.218 0.863

CC(C)(C)/C=C(\CCO)C1CC1, C11H20O

Frequencies (harmonic, cm-1): 46, 53, 78, 90, 130, 164, 198, 235, 249, 264, 292, 296, 354, 377, 384, 391, 398, 461, 493, 498, 564, 649, 740, 769, 804, 832, 873, 888, 926, 930, 946, 955, 964, 966, 984, 1050, 1051, 1052, 1064, 1084, 1089, 1104, 1136, 1169, 1203, 1213, 1228, 1235, 1242, 1274, 1309, 1347, 1382, 1389, 1396, 1403, 1417, 1430, 1435, 1470, 1487, 1488, 1490, 1502, 1513, 1515, 1516, 1523, 1535, 1704, 3012, 3023, 3025, 3031, 3046, 3098, 3099, 3103, 3104, 3106, 3108, 3113, 3128, 3135, 3140, 3152, 3170, 3229, 3243, 3787
Zero-point energy: 763 kJ/mol
Entropy at 298.15 K (vibrations below 60 cm^-1 counted as 60): 485.1 J/(mol K)
Rotational constants (GHz): 1.038, 0.711, 0.508

32
CC(C)(C)/C=C(\CCO)C1CC1 C11H20O
C 0.866 1.666 -2.028
H -0.674 0.186 -3.715
H 1.156 -1.794 0.233
H -0.451 0.521 2.869
H -2.756 1.375 2.654
H 0.403 -2.006 1.808
H -2.866 0.735 0.954
H 2.807 -1.413 1.982
C 1.149 -0.802 -1.987
C 0.167 0.335 -1.722
C -0.209 -0.220 0.830
O 2.675 0.330 0.984
H -1.173 1.208 -0.280
H -1.730 1.001 -2.558
C -1.024 0.135 2.034
H 0.686 -1.775 -1.822
H -2.320 -0.978 3.475
C 0.833 -1.270 1.124
C 2.054 -0.648 1.800
H 1.459 -0.758 -3.032
C -2.169 -0.762 2.429
C -1.021 0.182 -2.681
H 1.182 1.692 -3.072
H -2.407 -1.569 1.751
C -0.412 0.432 -0.326
H 2.041 -0.720 -1.369
H -1.547 -0.755 -2.498
H 1.774 -0.218 2.766
H 1.987 0.949 0.721
H 0.197 2.510 -1.854
H 1.753 1.796 -1.407
C -2.431 0.637 1.937